Conformers, calculated (isolated molecules, atoms numbered as in the SMILES, hydrogens last, from a machine-learned potential, ±0.1 kcal/mol):

C[Si](C)(C)/C=C/C=C\B(O)O:

conformer	shape	relative energy (kcal/mol)
1	C1-Si2-C5-C6 -120°; C5-C6-C7-C8 180°; C7-C8-B9-O10 2°; C8-B9-O10-H25 -180°; C8-B9-O11-H26 0°	0.00
2	C1-Si2-C5-C6 119°; C5-C6-C7-C8 180°; C7-C8-B9-O10 -2°; C8-B9-O10-H25 -180°; C8-B9-O11-H26 180°	2.75
3	C1-Si2-C5-C6 -57°; C5-C6-C7-C8 175°; C7-C8-B9-O10 -43°; C8-B9-O10-H25 -4°; C8-B9-O11-H26 -4°	3.72
4	C1-Si2-C5-C6 116°; C5-C6-C7-C8 45°; C7-C8-B9-O10 -164°; C8-B9-O10-H25 -178°; C8-B9-O11-H26 176°	8.27

CC[C@H]1Cc2cccc(NC)c2[C@H](CCc2cccc(Cl)c2)C1:

conformer	shape	relative energy (kcal/mol)
1	C1-C2-C3-C4 61°; C8-C9-N10-C11 16°; C12-C13-C14-C15 158°; C13-C14-C15-C16 -64°; C14-C15-C16-C17 106°	0.00
2	C1-C2-C3-C4 60°; C8-C9-N10-C11 -15°; C12-C13-C14-C15 159°; C13-C14-C15-C16 -65°; C14-C15-C16-C17 104°	0.31
3	C1-C2-C3-C4 61°; C8-C9-N10-C11 -15°; C12-C13-C14-C15 167°; C13-C14-C15-C16 -176°; C14-C15-C16-C17 101°	3.27
4	C1-C2-C3-C4 -68°; C8-C9-N10-C11 -15°; C12-C13-C14-C15 167°; C13-C14-C15-C16 -175°; C14-C15-C16-C17 101°	4.35
5	C1-C2-C3-C4 60°; C8-C9-N10-C11 17°; C12-C13-C14-C15 -49°; C13-C14-C15-C16 -175°; C14-C15-C16-C17 -95°	4.42

C1CC[C@H]2[C@H](C1)CC[C@H]1CC[C@H]12:

conformer	shape	relative energy (kcal/mol)
1	differs in other angles	0.00
2	differs in other angles	2.50

C1CC[C@H]2[C@H](C1)CC[C@H]1CC[C@@H]12:

conformer	shape	relative energy (kcal/mol)
1	C12 on C4 equatorial; C7 on C5 equatorial; C3 on C4 equatorial; C6 on C5 equatorial; C10 on C9 equatorial; C11 on C12 equatorial	0.00
2	differs in other angles	6.13

C1CC[C@H]2[C@@H](C1)CC[C@H]1CC[C@H]12:

conformer	shape	relative energy (kcal/mol)
1	differs in other angles	0.00
2	differs in other angles	1.82
3	differs in other angles	2.57
4	differs in other angles	2.78
5	differs in other angles	5.50

C[C@]12CCC[C@H]1C[C@H](NC(=O)[C@H]1CCCNC[C@@H]1C(F)F)O2:

conformer	shape	relative energy (kcal/mol)
1	C7-C8-N9-C10 152°; C8-N9-C10-O11 -14°; N9-C10-C12-C13 121°; C17-C18-C19-F20 -62°	0.00
2	C7-C8-N9-C10 81°; C8-N9-C10-O11 -8°; N9-C10-C12-C13 99°; C17-C18-C19-F20 -179°	0.12
3	C7-C8-N9-C10 87°; C8-N9-C10-O11 1°; N9-C10-C12-C13 -84°; C17-C18-C19-F20 62°	2.45
4	C7-C8-N9-C10 74°; C8-N9-C10-O11 -5°; N9-C10-C12-C13 86°; C17-C18-C19-F20 -58°	2.96
5	C7-C8-N9-C10 72°; C8-N9-C10-O11 -12°; N9-C10-C12-C13 106°; C17-C18-C19-F20 177°	3.40